Bond lengths and angles of CSC[C@@](O)(F)C#N, calculated (isolated molecules, atoms numbered as in the SMILES, hydrogens last):

bond    length (Å)
C1-S2   1.805
S2-C3   1.798
C3-C4   1.530
C4-O5   1.362
C4-F6   1.387
C4-C7   1.481
C7#N8   1.155
C1-H9   1.084
C1-H10  1.087
C1-H11  1.087
C3-H12  1.088
C3-H13  1.089
O5-H14  0.971

angle     value (degrees)
C1-S2-C3  101.4
S2-C3-C4  112.6
C3-C4-O5  113.6
C3-C4-F6  107.7
C3-C4-C7  110.2
O5-C4-F6  110.0
O5-C4-C7  108.5
F6-C4-C7  106.6
C4-C7-N8  175.9